# Geometry, calculated (gas phase, Å, at the energy minimum)

## CC(=O)N[C@H]1CCC[C@H](C(=O)O)O1, C8H13NO4

26
CC(=O)N[C@H]1CCC[C@H](C(=O)O)O1
C -1.748 0.634 1.639
C 1.517 -0.391 -1.904
H -0.842 -0.032 -0.822
H -2.460 0.661 0.812
H 3.585 -0.553 -2.318
C -0.829 -1.521 0.755
H 2.537 -0.943 -3.674
O 1.163 0.743 -2.187
C -1.401 -0.807 1.988
C -0.456 1.369 1.257
H 0.032 1.733 2.160
H -0.119 -2.291 1.062
O -0.227 2.696 -0.792
H -2.277 -1.337 2.359
H 0.328 1.926 -1.027
H -2.214 1.155 2.471
O -1.506 3.449 0.854
C 2.666 -1.063 -2.602
H -1.619 -2.009 0.183
N 0.883 -1.118 -0.943
C -0.130 -0.508 -0.142
H 1.308 -1.967 -0.617
O 0.491 0.500 0.646
H -0.660 -0.809 2.788
H 2.751 -2.119 -2.359
C -0.772 2.603 0.415

Rotational constants (GHz): 1.179, 0.633, 0.437

## C#Cc1oc(C(C)C)nc1OCNC, C10H14N2O2

28
C#Cc1oc(C(C)C)nc1OCNC
H -0.265 -0.760 -3.431
H 2.482 -1.891 -2.533
N 0.500 -2.324 -2.183
C -0.380 0.393 3.548
H -1.199 -1.140 2.281
H 1.938 4.650 -1.859
H -0.178 -2.262 -1.438
C -2.473 0.591 2.157
C 1.597 3.748 -1.416
H 0.600 -0.073 3.635
O 1.692 -0.277 -1.659
H -0.247 1.474 3.548
N 0.299 -0.595 0.261
C 1.717 -1.732 -1.778
H -0.930 -2.383 -3.696
H -2.995 0.255 1.263
H -0.970 0.120 4.421
H 0.705 -2.002 -4.230
H -3.077 0.334 3.026
H 2.024 -2.143 -0.821
O -0.027 1.538 0.788
H -2.381 1.676 2.114
C 0.775 1.515 -0.342
C -0.261 0.249 1.077
C 0.968 0.200 -0.649
C -1.094 -0.056 2.273
C -0.030 -1.828 -3.444
C 1.211 2.722 -0.910

Rotational constants (GHz): 0.830, 0.486, 0.353

## N=C/C=C\Cl, C3H4ClN

9
N=C/C=C\Cl
C 0.860 -0.170 -0.283
H 1.044 -1.050 0.331
H -0.620 1.330 -0.784
C -0.448 0.461 -0.163
Cl -1.324 -1.299 1.699
H 2.582 -0.222 -1.057
H -2.384 0.564 0.699
N 1.724 0.324 -1.086
C -1.433 0.060 0.644

Rotational constants (GHz): 12.972, 1.978, 1.716

## COc1ccc(N)nc1, C6H8N2O

17
COc1ccc(N)nc1
O -1.204 1.259 1.387
H -1.952 -0.303 2.531
H -0.102 -1.251 1.565
C -0.281 1.188 -0.771
N 1.584 -1.485 -2.456
N 0.726 -1.359 -0.313
H -0.434 0.417 3.119
H 0.594 0.986 -2.715
C 0.425 0.530 -1.749
H 2.094 -2.264 -2.072
C 0.026 -0.713 0.637
H 2.130 -0.937 -3.098
C -1.391 0.627 2.638
H -1.957 1.324 3.246
C 0.917 -0.758 -1.476
C -0.494 0.558 0.459
H -0.680 2.180 -0.930

Rotational constants (GHz): 4.903, 1.037, 0.862

## CN(C)[C@H](Sc1nc(Cl)no1)[C@@](C)(O)S(C)(=O)=O, C8H14ClN3O4S2

32
CN(C)[C@H](Sc1nc(Cl)no1)[C@@](C)(O)S(C)(=O)=O
H 2.780 1.600 -0.741
H -1.892 -2.843 1.901
O 0.775 -2.018 2.252
N 1.589 0.593 0.704
H -1.612 1.159 1.838
C -1.357 0.799 -3.971
C -0.707 -0.386 0.670
O -1.775 -0.616 -0.202
C -0.795 1.684 -2.188
H 3.650 0.635 0.466
Cl -1.744 -0.391 -5.107
N -0.997 0.494 -2.687
S 0.121 -2.022 0.975
H -0.568 0.054 2.783
H 2.771 -0.185 -0.826
H 1.730 2.614 1.329
C -1.245 -3.140 1.081
N -1.395 2.064 -4.273
H -0.785 -4.102 1.296
H -2.159 -0.469 2.218
H -1.780 -3.161 0.140
O 0.857 -2.346 -0.219
H 2.491 1.411 2.385
H 0.740 1.569 2.363
C 1.631 1.604 1.747
C -1.284 0.128 1.970
C 2.759 0.672 -0.156
H -1.469 -0.589 -1.124
C 0.382 0.454 -0.021
O -1.006 2.672 -3.060
S -0.314 2.121 -0.592
H 0.607 -0.060 -0.954

Rotational constants (GHz): 0.488, 0.218, 0.180